Relaxed molecules, calculated positions (Å). Atoms in no particular order

Positions:
C1 2.215 1.158 -0.442
C2 -2.914 -1.381 0.002
C3 -1.657 -1.034 -0.786
H4 -2.037 1.109 -0.781
H5 -0.360 -2.087 0.556
H6 2.810 -0.739 0.276
H7 1.442 -0.885 2.210
C8 -0.425 -1.082 0.116
C9 -0.315 -0.060 1.249
H10 -0.927 -0.321 2.111
C11 1.182 -0.029 1.587
H12 -3.784 -1.414 -0.653
C13 1.888 -0.154 0.235
H14 -2.640 0.263 -2.200
H15 2.440 1.065 -1.500
H16 -2.821 -2.352 0.491
C17 -1.814 0.311 -1.489
H18 3.362 3.028 -0.263
H19 -1.503 -1.796 -1.554
H20 2.922 2.246 1.339
H21 1.457 0.872 2.130
H22 -0.619 0.926 0.898
H23 -3.107 -0.632 0.772
O24 1.105 -1.272 -1.770
O25 1.378 2.275 -0.125
C26 2.754 2.310 0.272
C27 0.882 -0.907 -0.641
H28 -0.915 0.583 -2.041

Bonds of each atom but hydrogen, with their lengths:
C1: C13 1.512, H15 1.086, O25 1.431, C26 1.459
C2: C3 1.524, H12 1.090, H16 1.091, H23 1.091
C3: C2 1.524, C8 1.528, C17 1.526, H19 1.093
C8: C3 1.528, H5 1.099, C9 1.530, C27 1.521
C9: C8 1.530, H10 1.089, C11 1.535, H22 1.090
C11: H7 1.090, C9 1.535, C13 1.530, H21 1.087
C13: C1 1.512, H6 1.093, C11 1.530, C27 1.532
C17: C3 1.526, H4 1.090, H14 1.091, H28 1.089
O24: C27 1.207
O25: C1 1.431, C26 1.433
C26: C1 1.459, H18 1.082, H20 1.082, O25 1.433
C27: C8 1.521, C13 1.532, O24 1.207

Double bond: O24=C27

C13 [C@H]: H6, C1, C27 anticlockwise seen from C11

SMILES: CC(C)[C@@H]1CC[C@H]([C@@H]2CO2)C1=O

Atoms in the order of the SMILES: C2, C3, C17, C8, C9, C11, C13, C1, C26, O25, C27, O24


Positions:
H1 -0.791 -1.205 -0.270
C2 0.986 -1.670 0.859
C3 0.899 -0.048 -0.856
H4 1.600 -1.198 1.625
H5 0.080 2.561 3.315
O6 2.432 -1.350 -2.237
H7 1.529 0.730 -0.413
C8 1.814 -1.201 -1.221
C9 -1.856 0.605 1.510
C10 0.171 0.507 -2.067
H11 0.497 -2.549 1.267
C12 -0.465 1.884 2.685
H13 -0.546 1.253 -1.724
C14 -1.783 1.644 2.493
O15 1.837 -2.105 -0.216
H16 -1.230 -0.176 -3.391
H17 0.092 -1.115 -3.293
O18 0.291 1.070 1.895
C19 -0.577 0.293 1.182
C20 0.017 -0.668 0.227
H21 -2.598 2.142 2.986
H22 0.898 1.013 -2.708
H23 -2.739 0.148 1.099
N24 -0.556 -0.562 -2.746

Bonds of each atom but hydrogen, with their lengths:
C2: H4 1.089, H11 1.085, O15 1.438, C20 1.530
C3: H7 1.095, C8 1.517, C10 1.518, C20 1.528
O6: C8 1.198
C8: C3 1.517, O6 1.198, O15 1.352
C9: C14 1.432, C19 1.357, H23 1.076
C10: C3 1.518, H13 1.090, H22 1.093, N24 1.460
C12: H5 1.073, C14 1.353, O18 1.363
C14: C9 1.432, C12 1.353, H21 1.075
O15: C2 1.438, C8 1.352
O18: C12 1.363, C19 1.366
C19: C9 1.357, O18 1.366, C20 1.479
C20: H1 1.090, C2 1.530, C3 1.528, C19 1.479
N24: C10 1.460, H16 1.010, H17 1.012

Double bond: O6=C8
Aromatic bonds: C9:C14, C9:C19, C12:C14, C12:O18, O18:C19

SMILES: NC[C@@H]1C(=O)OC[C@H]1c1ccco1

Atoms in the order of the SMILES: N24, C10, C3, C8, O6, O15, C2, C20, C19, C9, C14, C12, O18